# Computed conformers (isolated molecules, atoms numbered as in the SMILES, hydrogens last, machine-learned potential, ±0.4 kJ/mol)

## C[C@@H]1CC[C@@H](N(C)c2nnsc2C(F)(F)F)[C@H]([C@H](F)CO)N1

conformer: shape | energy above the lowest (kJ/mol)
1: C4-C5-N6-C7 73°; C5-N6-C8-N9 -138°; S11-C12-C13-F14 -21°; C5-C17-C18-F19 -64°; C17-C18-C20-O21 59°; C1 on C2 equatorial; N6 on C5 equatorial; C18 on C17 equatorial; hydrogen bond O21-H···N22 1.93 Å | 0.0
2: C4-C5-N6-C7 53°; C5-N6-C8-N9 -29°; S11-C12-C13-F14 129°; C5-C17-C18-F19 -72°; C17-C18-C20-O21 56°; C1 on C2 equatorial; N6 on C5 equatorial; C18 on C17 equatorial; hydrogen bond O21-H···N22 1.93 Å | 7.6
3: C4-C5-N6-C7 72°; C5-N6-C8-N9 16°; S11-C12-C13-F14 103°; C5-C17-C18-F19 -60°; C17-C18-C20-O21 -165°; C1 on C2 equatorial; N6 on C5 equatorial; C18 on C17 equatorial | 14.8
4: C4-C5-N6-C7 65°; C5-N6-C8-N9 173°; S11-C12-C13-F14 -3°; C5-C17-C18-F19 -68°; C17-C18-C20-O21 -68°; C1 on C2 equatorial; N6 on C5 equatorial; C18 on C17 equatorial | 15.2
5: C4-C5-N6-C7 66°; C5-N6-C8-N9 130°; S11-C12-C13-F14 -101°; C5-C17-C18-F19 -76°; C17-C18-C20-O21 -69°; C1 on C2 equatorial; N6 on C5 equatorial; C18 on C17 equatorial | 15.4

## O=C(O)CCBr

1: O1-C2-O3-H7 0°; O1-C2-C4-C5 0°; C2-C4-C5-Br6 180° | 0.0
2: O1-C2-O3-H7 0°; O1-C2-C4-C5 27°; C2-C4-C5-Br6 72° | 1.1
3: O1-C2-O3-H7 -1°; O1-C2-C4-C5 137°; C2-C4-C5-Br6 -63° | 3.7
4: O1-C2-O3-H7 0°; O1-C2-C4-C5 -84°; C2-C4-C5-Br6 179° | 6.1
5: O1-C2-O3-H7 180°; O1-C2-C4-C5 0°; C2-C4-C5-Br6 -180° | 20.3

## C#Cc1ccn(C#C[C@@H]2Cc3ccccc3CO2)c1

1: differs in other angles | 0.0
2: differs in other angles | 0.2
3: differs in other angles | 0.2
4: differs in other angles | 0.8
5: differs in other angles | 3.4

## CP(C)C[C@@H](Br)P(C)C

1: C1-P2-C4-C5 -163°; P2-C4-C5-Br6 169°; C4-C5-P7-C8 -72° | 0.0
2: C1-P2-C4-C5 -162°; P2-C4-C5-Br6 -175°; C4-C5-P7-C8 -168° | 0.3
3: C1-P2-C4-C5 62°; P2-C4-C5-Br6 58°; C4-C5-P7-C8 -176° | 2.8
4: C1-P2-C4-C5 173°; P2-C4-C5-Br6 63°; C4-C5-P7-C8 172° | 7.2
5: C1-P2-C4-C5 58°; P2-C4-C5-Br6 93°; C4-C5-P7-C8 -70° | 7.3

## CSC[C@@]([C@@H](F)B(O)OC(=O)O)(n1ncnn1)[Si](C)(C)C

1: C1-S2-C3-C4 116°; S2-C3-C4-C5 -48°; C3-C4-C5-F6 -63°; C4-C5-B7-O8 67°; C5-B7-O8-H28 175°; hydrogen bond O8-H···O11 1.92 Å | 0.0
2: C1-S2-C3-C4 117°; S2-C3-C4-C5 -48°; C3-C4-C5-F6 -63°; C4-C5-B7-O8 67°; C5-B7-O8-H28 177°; hydrogen bond O8-H···O11 1.94 Å | 4.3
3: C1-S2-C3-C4 -87°; S2-C3-C4-C5 -50°; C3-C4-C5-F6 -174°; C4-C5-B7-O8 41°; C5-B7-O8-H28 175°; hydrogen bond O8-H···O11 1.84 Å | 11.4

## CSC[C@@]([C@H](F)B(O)OC(=O)O)(n1ncnn1)[Si](C)(C)C

1: C1-S2-C3-C4 -179°; S2-C3-C4-C5 61°; C3-C4-C5-F6 -167°; C4-C5-B7-O8 139°; C5-B7-O8-H28 177°; hydrogen bond O8-H···O11 1.92 Å | 0.0
2: C1-S2-C3-C4 164°; S2-C3-C4-C5 179°; C3-C4-C5-F6 176°; C4-C5-B7-O8 -103°; C5-B7-O8-H28 -178°; hydrogen bond O8-H···O11 1.92 Å; hydrogen bond O12-H···N16 2.15 Å | 13.8
3: C1-S2-C3-C4 171°; S2-C3-C4-C5 -179°; C3-C4-C5-F6 -69°; C4-C5-B7-O8 125°; C5-B7-O8-H28 177°; hydrogen bond O8-H···O11 1.89 Å | 14.0
4: C1-S2-C3-C4 95°; S2-C3-C4-C5 -55°; C3-C4-C5-F6 -65°; C4-C5-B7-O8 55°; C5-B7-O8-H28 176° | 22.5
5: C1-S2-C3-C4 100°; S2-C3-C4-C5 -71°; C3-C4-C5-F6 59°; C4-C5-B7-O8 75°; C5-B7-O8-H28 178°; hydrogen bond O8-H···O11 1.88 Å | 25.8